**Tautomers, calculated (isolated molecules, 298.15 K, from a machine-learned potential, ±0.018 eV)**

tautomer A,tautomer B,ΔH (A to B) (eV),ΔG (A to B) (eV),B at equilibrium (%)
NC(O)=C(O)C(=O)C1C=CC1,NC(=O)C(=O)C(=O)C1CCC1,-0.656,-0.704,>99
NC(O)C(=O)C(O)C1=CC=C1,NC(=O)C(=O)C(=O)C1CCC1,-3.023,-3.025,>99
NC(=O)C(O)C(=O)C1C=CC1,NC(=O)C(=O)C(=O)C1CCC1,-0.209,-0.252,>99
N=C(O)C(=O)C(=O)C1CCC1,NC(=O)C(=O)C(=O)C1CCC1,-0.500,-0.522,>99
N=C(O)C(=O)C(O)=CO,NC(=O)C(=O)C(=O)CO,-0.079,-0.174,>99
NC(O)C(=O)C(=O)C=O,NC(=O)C(=O)C(=O)CO,-0.844,-0.834,>99
N=C(O)C(O)C(=O)C=O,NC(=O)C(=O)C(=O)CO,-0.472,-0.495,>99
NC(=O)C(=O)C(O)=CO,NC(=O)C(=O)C(=O)CO,0.390,0.309,<1
N=C(O)C(=O)C=O,NC(=O)C(=O)C=O,-0.465,-0.493,>99
N=C(O)C(=O)CC(=O)O,NC(=O)C(=O)CC(=O)O,-0.489,-0.512,>99
N=C(O)C(O)=CC(=O)O,NC(=O)C(=O)CC(=O)O,-0.595,-0.654,>99
NC(=O)C(O)=CC(=O)O,NC(=O)C(=O)CC(=O)O,0.115,0.069,6
NC(=O)C(=O)C=C(O)O,NC(=O)C(=O)CC(=O)O,-0.165,-0.220,>99